## Isomers, calculated (isolated molecules, 298.15 K, ±0.2 kcal/mol)

### C4H9N3O5S2

isomer	relative enthalpy (kcal/mol)
N[C@H]1CS[C@H]([N+](=O)[O-])O[C@H]1S(N)(=O)=O	0.0
N[C@H]1CS[C@@H]([N+](=O)[O-])O[C@@H]1S(N)(=O)=O	0.9
N[C@H]1CS[C@@H]([N+](=O)[O-])O[C@H]1S(N)(=O)=O	3.0
N[C@H]1CS[C@H]([N+](=O)[O-])O[C@@H]1S(N)(=O)=O	5.2

### C6H8OS

isomer	relative enthalpy (kcal/mol)
C#C/C(C)=C\[S@](C)=O	0.0
C#C/C(C)=C/[S@](C)=O	0.7

### C11H12S

isomer	relative enthalpy (kcal/mol)
S[C@H]1C[C@H]1/C=C/c1ccccc1	0.0
S[C@H]1C[C@@H]1/C=C/c1ccccc1	0.7
S[C@H]1C[C@@H]1/C=C\c1ccccc1	1.2
S[C@H]1C[C@H]1/C=C\c1ccccc1	1.8